# Bond strengths, computed (gas phase, 298.15 K, machine-learned potential, ±0.5 kcal/mol)

## Nc1cc(C=O)oc1C(=O)O

{"bond": "C-N", "radicals_formed": "[NH2] + O=Cc1c[c]c(C(=O)O)o1", "bond_dissociation_enthalpy_kcal_per_mol": 115.2}
{"bond": "C-C", "radicals_formed": "Nc1c[c]oc1C(=O)O + [CH]=O", "bond_dissociation_enthalpy_kcal_per_mol": 104.8}
{"bond": "C-C", "radicals_formed": "Nc1[c]oc(C=O)c1 + O=[C]O", "bond_dissociation_enthalpy_kcal_per_mol": 118.6}
{"bond": "C-O", "radicals_formed": "Nc1cc(C=O)oc1[C]=O + [OH]", "bond_dissociation_enthalpy_kcal_per_mol": 109.4}
{"bond": "N-H", "radicals_formed": "[NH]c1cc(C=O)oc1C(=O)O + [H]", "bond_dissociation_enthalpy_kcal_per_mol": 94.5}
{"bond": "C-H", "radicals_formed": "Nc1[c]c(C=O)oc1C(=O)O + [H]", "bond_dissociation_enthalpy_kcal_per_mol": 121.7}
{"bond": "C-H", "radicals_formed": "Nc1cc([C]=O)oc1C(=O)O + [H]", "bond_dissociation_enthalpy_kcal_per_mol": 92.3}
{"bond": "O-H", "radicals_formed": "Nc1cc(C=O)oc1C([O])=O + [H]", "bond_dissociation_enthalpy_kcal_per_mol": 112.2}

## C=CSC(C=C)C(F)(F)F

{"bond": "C-S", "radicals_formed": "[CH]=C + C=CC([S])C(F)(F)F", "bond_dissociation_enthalpy_kcal_per_mol": 85.6}
{"bond": "C-S", "radicals_formed": "C=C[S] + C=C[CH]C(F)(F)F", "bond_dissociation_enthalpy_kcal_per_mol": 51.5}
{"bond": "C-C", "radicals_formed": "C=CS[CH]C(F)(F)F + [CH]=C", "bond_dissociation_enthalpy_kcal_per_mol": 93.0}
{"bond": "C-C", "radicals_formed": "C=C[CH]SC=C + F[C](F)F", "bond_dissociation_enthalpy_kcal_per_mol": 78.0}
{"bond": "C-F", "radicals_formed": "C=CSC(C=C)[C](F)F + [F]", "bond_dissociation_enthalpy_kcal_per_mol": 125.8}
{"bond": "C-H", "radicals_formed": "[CH]=CSC(C=C)C(F)(F)F + [H]", "bond_dissociation_enthalpy_kcal_per_mol": 111.1}
{"bond": "C-H", "radicals_formed": "C=[C]SC(C=C)C(F)(F)F + [H]", "bond_dissociation_enthalpy_kcal_per_mol": 104.0}
{"bond": "C-H", "radicals_formed": "C=CS[C](C=C)C(F)(F)F + [H]", "bond_dissociation_enthalpy_kcal_per_mol": 82.9}
{"bond": "C-H", "radicals_formed": "C=[C]C(SC=C)C(F)(F)F + [H]", "bond_dissociation_enthalpy_kcal_per_mol": 108.7}
{"bond": "C-H", "radicals_formed": "[CH]=CC(SC=C)C(F)(F)F + [H]", "bond_dissociation_enthalpy_kcal_per_mol": 111.8}

## COc1cccc2ccc(C(C)C)cc12

{"bond": "C-O", "radicals_formed": "[CH3] + CC(C)c1ccc2cccc([O])c2c1", "bond_dissociation_enthalpy_kcal_per_mol": 58.9}
{"bond": "C-O", "radicals_formed": "C[O] + CC(C)c1ccc2ccc[c]c2c1", "bond_dissociation_enthalpy_kcal_per_mol": 102.5}
{"bond": "C-C", "radicals_formed": "COc1cccc2cc[c]cc12 + C[CH]C", "bond_dissociation_enthalpy_kcal_per_mol": 101.1}
{"bond": "C-C", "radicals_formed": "C[CH]c1ccc2cccc(OC)c2c1 + [CH3]", "bond_dissociation_enthalpy_kcal_per_mol": 75.5}
{"bond": "C-H", "radicals_formed": "[CH2]Oc1cccc2ccc(C(C)C)cc12 + [H]", "bond_dissociation_enthalpy_kcal_per_mol": 97.8}
{"bond": "C-H", "radicals_formed": "COc1[c]ccc2ccc(C(C)C)cc12 + [H]", "bond_dissociation_enthalpy_kcal_per_mol": 112.7}
{"bond": "C-H", "radicals_formed": "COc1c[c]cc2ccc(C(C)C)cc12 + [H]", "bond_dissociation_enthalpy_kcal_per_mol": 112.5}
{"bond": "C-H", "radicals_formed": "COc1cc[c]c2ccc(C(C)C)cc12 + [H]", "bond_dissociation_enthalpy_kcal_per_mol": 113.9}
{"bond": "C-H", "radicals_formed": "COc1cccc2[c]cc(C(C)C)cc12 + [H]", "bond_dissociation_enthalpy_kcal_per_mol": 112.9}
{"bond": "C-H", "radicals_formed": "COc1cccc2c[c]c(C(C)C)cc12 + [H]", "bond_dissociation_enthalpy_kcal_per_mol": 111.9}
{"bond": "C-H", "radicals_formed": "COc1cccc2ccc([C](C)C)cc12 + [H]", "bond_dissociation_enthalpy_kcal_per_mol": 89.0}
{"bond": "C-H", "radicals_formed": "[CH2]C(C)c1ccc2cccc(OC)c2c1 + [H]", "bond_dissociation_enthalpy_kcal_per_mol": 101.5}
{"bond": "C-H", "radicals_formed": "COc1cccc2ccc(C(C)C)[c]c12 + [H]", "bond_dissociation_enthalpy_kcal_per_mol": 113.5}